**Computed reaction enthalpies from bond strengths (isolated molecules, 298.15 K, bond dissociation enthalpies in kJ/mol, ±1.9 kJ/mol)**

COCCCN + C -> COCCC(C)N + [H][H]
Broken: C-H in COCCCN 379.5, C-H in C 438.0
Formed: C-C in COCCC(C)N 342.9, H-H in [H][H] 435.4
ΔH = 817.5 - 778.3 = 39.2 kJ/mol

CC(=O)NC1CC(C(=O)O)OC1=O + OO -> CC(=O)NC1CC(O)OC1=O + O=C(O)O
Broken: C-C in CC(=O)NC1CC(C(=O)O)OC1=O 368.5, O-O in OO 209.5
Formed: C-O in CC(=O)NC1CC(O)OC1=O 426.5, C-O in O=C(O)O 465.2
ΔH = 578.0 - 891.7 = -313.7 kJ/mol

CNC1CC1C#N + O -> CNO + N#CC1CC1
Broken: N-C in CNC1CC1C#N 394.0, O-H in O 496.4
Formed: N-O in CNO 263.8, C-H in N#CC1CC1 458.8
ΔH = 890.4 - 722.6 = 167.8 kJ/mol